## Computed bond dissociation enthalpies (isolated molecules, 298.15 K, some bonds left out, ±2 kJ/mol)

### CCOCO

bond: radicals formed | bond dissociation enthalpy (kJ/mol)
- C-O: [CH2]C + [O]CO | 355
- C-C: [CH3] + [CH2]OCO | 369
- C-O: CC[O] + [CH2]O | 374
- C-H: C[CH]OCO + [H] | 400
- C-H: CCO[CH]O + [H] | 402
- C-O: [CH2]OCC + [OH] | 408
- C-H: [CH2]COCO + [H] | 429
- O-H: CCOC[O] + [H] | 439

### CSN(C(=O)O)P(C)C

- N-S: C[S] + CP(C)[N]C(=O)O | 226
- C-S: [CH3] + CP(C)N([S])C(=O)O | 270
- N-P: CS[N]C(=O)O + C[P]C | 274
- C-P: C[P]N(SC)C(=O)O + [CH3] | 310
- C-N: CS[N]P(C)C + O=[C]O | 319
- C-H: [CH2]SN(C(=O)O)P(C)C + [H] | 400
- C-H: [CH2]P(C)N(SC)C(=O)O + [H] | 417
- C-O: CSN([C]=O)P(C)C + [OH] | 439

### [N-]=[N+]=CC(=O)CC1CO1

- C-C: [N-]=[N+]=C[C]=O + [CH2]C1CO1 | 337
- C-C: [CH]=[N+]=[N-] + O=[C]CC1CO1 | 373
- C-C: [CH2]C(=O)C=[N+]=[N-] + [CH]1CO1 | 378
- C-H: [N-]=[N+]=CC(=O)[CH]C1CO1 + [H] | 387
- C-H: [N-]=[N+]=CC(=O)C[C]1CO1 + [H] | 426
- C-H: [N-]=[N+]=CC(=O)CC1[CH]O1 + [H] | 435
- C-H: [N-]=[N+]=[C]C(=O)CC1CO1 + [H] | 439

### N#CC1CC(=O)N(C2CC2)C1

- C-H: N#C[C]1CC(=O)N(C2CC2)C1 + [H] | 376
- C-H: N#CC1[CH]N(C2CC2)C(=O)C1 + [H] | 391
- C-H: N#CC1[CH]C(=O)N(C2CC2)C1 + [H] | 407
- C-H: N#CC1CC(=O)N([C]2CC2)C1 + [H] | 426
- C-N: N#CC1C[N]C(=O)C1 + [CH]1CC1 | 434
- C-H: N#CC1CC(=O)N(C2[CH]C2)C1 + [H] | 459
- C-C: [C]#N + O=C1C[CH]CN1C1CC1 | 489

### C#CCCc1ccc(C#N)cc1

- C-C: C#C[CH2] + [CH2]c1ccc(C#N)cc1 | 276
- C-H: C#CC[CH]c1ccc(C#N)cc1 + [H] | 370
- C-H: C#C[CH]Cc1ccc(C#N)cc1 + [H] | 374
- C-C: C#CC[CH2] + N#Cc1cc[c]cc1 | 437
- C-H: C#CCCc1[c]cc(C#N)cc1 + [H] | 473
- C-H: C#CCCc1c[c]c(C#N)cc1 + [H] | 479
- C-C: [C]#C + [CH2]Cc1ccc(C#N)cc1 | 524
- C-H: [C]#CCCc1ccc(C#N)cc1 + [H] | 558
- C-C: C#CCCc1cc[c]cc1 + [C]#N | 562

### NC1CCC(CO)CC1

- C-C: NC1CC[CH]CC1 + [CH2]O | 360
- C-N: [NH2] + OCC1CC[CH]CC1 | 363
- C-H: N[C]1CCC(CO)CC1 + [H] | 381
- C-O: [CH2]C1CCC(N)CC1 + [OH] | 394
- C-H: NC1CCC([CH]O)CC1 + [H] | 398
- C-H: NC1CC[C](CO)CC1 + [H] | 408
- C-H: NC1C[CH]C(CO)CC1 + [H] | 415
- C-H: NC1[CH]CC(CO)CC1 + [H] | 418
- N-H: [NH]C1CCC(CO)CC1 + [H] | 421
- O-H: NC1CCC(C[O])CC1 + [H] | 437

### COC(=N)CP(C)C

- C-P: [CH2]C(=N)OC + C[P]C | 285
- C-P: COC(=N)C[P]C + [CH3] | 314
- C-O: [CH3] + CP(C)CC(=N)[O] | 325
- C-C: CO[C]=N + [CH2]P(C)C | 378
- C-H: COC(=N)[CH]P(C)C + [H] | 385
- C-H: [CH2]P(C)CC(=N)OC + [H] | 409
- C-O: C[O] + CP(C)C[C]=N | 410
- N-H: COC(=[N])CP(C)C + [H] | 411
- C-H: [CH2]OC(=N)CP(C)C + [H] | 414

### CSC1CCC(c2ccccc2)CC1

- C-S: C[S] + [CH]1CCC(c2ccccc2)CC1 | 305
- C-S: [CH3] + [S]C1CCC(c2ccccc2)CC1 | 308
- C-H: CSC1CC[C](c2ccccc2)CC1 + [H] | 373
- C-H: CS[C]1CCC(c2ccccc2)CC1 + [H] | 387
- C-H: [CH2]SC1CCC(c2ccccc2)CC1 + [H] | 390
- C-H: CSC1[CH]CC(c2ccccc2)CC1 + [H] | 412
- C-H: CSC1C[CH]C(c2ccccc2)CC1 + [H] | 414
- C-C: CSC1CC[CH]CC1 + [c]1ccccc1 | 427
- C-H: CSC1CCC(c2c[c]ccc2)CC1 + [H] | 470
- C-H: CSC1CCC(c2[c]cccc2)CC1 + [H] | 471
- C-H: CSC1CCC(c2cc[c]cc2)CC1 + [H] | 472